## Computed conformers (isolated molecules, atoms numbered as in the SMILES, hydrogens last, machine-learned potential, ±0.1 kcal/mol)

### C=CC[C@@H]1CC[C@@H](c2ccccc2)C1

| conformer | shape | relative energy (kcal/mol) |
| --- | --- | --- |
| 1 | C1-C2-C3-C4 118°; C2-C3-C4-C5 -65°; C6-C7-C8-C9 67° | 0.00 |
| 2 | C1-C2-C3-C4 -118°; C2-C3-C4-C5 -179°; C6-C7-C8-C9 70° | 0.00 |
| 3 | C1-C2-C3-C4 116°; C2-C3-C4-C5 -179°; C6-C7-C8-C9 70° | 0.13 |
| 4 | C1-C2-C3-C4 -116°; C2-C3-C4-C5 -64°; C6-C7-C8-C9 67° | 0.20 |
| 5 | C1-C2-C3-C4 118°; C2-C3-C4-C5 -63°; C6-C7-C8-C9 -12° | 0.75 |

### C=CC[C@@H]1CC[C@H](c2ccccc2)C1

| conformer | shape | relative energy (kcal/mol) |
| --- | --- | --- |
| 1 | C1-C2-C3-C4 -120°; C2-C3-C4-C5 -178°; C6-C7-C8-C9 -63° | 0.00 |
| 2 | C1-C2-C3-C4 -117°; C2-C3-C4-C5 -178°; C6-C7-C8-C9 -53° | 0.12 |
| 3 | C1-C2-C3-C4 117°; C2-C3-C4-C5 -66°; C6-C7-C8-C9 130° | 0.12 |
| 4 | C1-C2-C3-C4 -117°; C2-C3-C4-C5 -63°; C6-C7-C8-C9 -52° | 0.29 |
| 5 | C1-C2-C3-C4 115°; C2-C3-C4-C5 -180°; C6-C7-C8-C9 -52° | 0.30 |

### C=CC[C@@H]1CC[C@@H](c2ccco2)C1

| conformer | shape | relative energy (kcal/mol) |
| --- | --- | --- |
| 1 | C1-C2-C3-C4 120°; C2-C3-C4-C5 -66°; C6-C7-C8-C9 -119° | 0.00 |
| 2 | C1-C2-C3-C4 -120°; C2-C3-C4-C5 -180°; C6-C7-C8-C9 -116° | 0.04 |
| 3 | C1-C2-C3-C4 -117°; C2-C3-C4-C5 -64°; C6-C7-C8-C9 -117° | 0.31 |
| 4 | C1-C2-C3-C4 -118°; C2-C3-C4-C5 -176°; C6-C7-C8-C9 116° | 0.45 |
| 5 | C1-C2-C3-C4 113°; C2-C3-C4-C5 60°; C6-C7-C8-C9 -118° | 0.76 |